Conformers, computed (gas phase, atoms numbered as in the SMILES, hydrogens last, ±0.004 eV):

O=S(=O)(N[C@H]1C[C@@H]([C@@H](CCCl)CC(F)F)SCN1)c1ncns1:

{"conformer": "1", "shape": "O1-S2-N4-C5 -52°; S2-N4-C5-C6 78°; C6-C7-C8-C9 71°; C7-C8-C9-C10 -158°; C8-C9-C10-Cl11 -177°; N4 on C5 equatorial; C8 on C7 equatorial", "delta_e_ev": 0.000}
{"conformer": "2", "shape": "O1-S2-N4-C5 -177°; S2-N4-C5-C6 -30°; C6-C7-C8-C9 47°; C7-C8-C9-C10 65°; C8-C9-C10-Cl11 173°; N4 on C5 equatorial; C8 on C7 equatorial; hydrogen bond N18-H···N20 2.29 Å", "delta_e_ev": 0.033}
{"conformer": "3", "shape": "O1-S2-N4-C5 45°; S2-N4-C5-C6 112°; C6-C7-C8-C9 -92°; C7-C8-C9-C10 57°; C8-C9-C10-Cl11 69°; N4 on C5 equatorial; C8 on C7 equatorial", "delta_e_ev": 0.050}
{"conformer": "4", "shape": "O1-S2-N4-C5 -14°; S2-N4-C5-C6 -59°; C6-C7-C8-C9 -94°; C7-C8-C9-C10 65°; C8-C9-C10-Cl11 -85°; N4 on C5 equatorial; C8 on C7 equatorial", "delta_e_ev": 0.054}
{"conformer": "5", "shape": "O1-S2-N4-C5 -177°; S2-N4-C5-C6 126°; C6-C7-C8-C9 180°; C7-C8-C9-C10 64°; C8-C9-C10-Cl11 178°", "delta_e_ev": 0.066}

O=S(=O)(N[C@H]1C[C@H](/C=C/CCO)[C@@]2(S)CSC[C@H]12)C1CC1:

{"conformer": "1", "shape": "O1-S2-N4-C5 -30°; S2-N4-C5-C6 174°; C6-C7-C8-C9 150°; C8-C9-C10-C11 -93°; C9-C10-C11-O12 66°", "delta_e_ev": 0.000}
{"conformer": "2", "shape": "O1-S2-N4-C5 149°; S2-N4-C5-C6 158°; C6-C7-C8-C9 11°; C8-C9-C10-C11 20°; C9-C10-C11-O12 63°", "delta_e_ev": 0.063}
{"conformer": "3", "shape": "O1-S2-N4-C5 -176°; S2-N4-C5-C6 92°; C6-C7-C8-C9 12°; C8-C9-C10-C11 118°; C9-C10-C11-O12 62°", "delta_e_ev": 0.079}
{"conformer": "4", "shape": "O1-S2-N4-C5 23°; S2-N4-C5-C6 156°; C6-C7-C8-C9 11°; C8-C9-C10-C11 -116°; C9-C10-C11-O12 -180°", "delta_e_ev": 0.086}
{"conformer": "5", "shape": "O1-S2-N4-C5 -178°; S2-N4-C5-C6 92°; C6-C7-C8-C9 123°; C8-C9-C10-C11 121°; C9-C10-C11-O12 -64°", "delta_e_ev": 0.087}

O=S(=O)(N[C@H]1C[C@H](/C=C/CCO)[C@@]2(S)CSC[C@@H]12)C1CC1:

{"conformer": "1", "shape": "O1-S2-N4-C5 -152°; S2-N4-C5-C6 73°; C6-C7-C8-C9 140°; C8-C9-C10-C11 -97°; C9-C10-C11-O12 67°", "delta_e_ev": 0.000}
{"conformer": "2", "shape": "O1-S2-N4-C5 138°; S2-N4-C5-C6 157°; C6-C7-C8-C9 -2°; C8-C9-C10-C11 -108°; C9-C10-C11-O12 64°", "delta_e_ev": 0.064}
{"conformer": "3", "shape": "O1-S2-N4-C5 49°; S2-N4-C5-C6 165°; C6-C7-C8-C9 125°; C8-C9-C10-C11 120°; C9-C10-C11-O12 61°", "delta_e_ev": 0.088}
{"conformer": "4", "shape": "O1-S2-N4-C5 -11°; S2-N4-C5-C6 80°; C6-C7-C8-C9 132°; C8-C9-C10-C11 113°; C9-C10-C11-O12 176°", "delta_e_ev": 0.159}
{"conformer": "5", "shape": "O1-S2-N4-C5 18°; S2-N4-C5-C6 171°; C6-C7-C8-C9 126°; C8-C9-C10-C11 -7°; C9-C10-C11-O12 70°", "delta_e_ev": 0.187}

O=S(=O)(N[C@H]1C[C@H](/C=N/O)CN1)c1ccccc1:

{"conformer": "1", "shape": "O1-S2-N4-C5 174°; S2-N4-C5-C6 76°; C6-C7-C8-N9 -17°; C8-N9-O10-H25 -177°; O1-S2-C13-C14 -27°", "delta_e_ev": 0.000}
{"conformer": "2", "shape": "O1-S2-N4-C5 -52°; S2-N4-C5-C6 79°; C6-C7-C8-N9 -111°; C8-N9-O10-H25 178°; O1-S2-C13-C14 20°", "delta_e_ev": 0.010}
{"conformer": "3", "shape": "O1-S2-N4-C5 178°; S2-N4-C5-C6 91°; C6-C7-C8-N9 2°; C8-N9-O10-H25 -178°; O1-S2-C13-C14 150°", "delta_e_ev": 0.028}
{"conformer": "4", "shape": "O1-S2-N4-C5 151°; S2-N4-C5-C6 79°; C6-C7-C8-N9 -120°; C8-N9-O10-H25 179°; O1-S2-C13-C14 -125°", "delta_e_ev": 0.044}
{"conformer": "5", "shape": "O1-S2-N4-C5 20°; S2-N4-C5-C6 77°; C6-C7-C8-N9 -16°; C8-N9-O10-H25 -177°; O1-S2-C13-C14 177°", "delta_e_ev": 0.045}

O=S(=O)(NC1CC1)C1CCCCCC1:

{"conformer": "1", "shape": "O1-S2-N4-C5 -25°; S2-N4-C5-C6 -93°; O1-S2-C8-C9 -59°", "delta_e_ev": 0.000}
{"conformer": "2", "shape": "O1-S2-N4-C5 -25°; S2-N4-C5-C6 -161°; O1-S2-C8-C9 178°", "delta_e_ev": 0.011}
{"conformer": "3", "shape": "O1-S2-N4-C5 -58°; S2-N4-C5-C6 143°; O1-S2-C8-C9 -61°", "delta_e_ev": 0.030}
{"conformer": "4", "shape": "O1-S2-N4-C5 8°; S2-N4-C5-C6 -161°; O1-S2-C8-C9 -177°", "delta_e_ev": 0.042}
{"conformer": "5", "shape": "O1-S2-N4-C5 10°; S2-N4-C5-C6 176°; O1-S2-C8-C9 -174°", "delta_e_ev": 0.049}

O=S(=O)(NC1CC1)[C@H]1CCCc2n[nH]nc21:

{"conformer": "1", "shape": "O1-S2-N4-C5 -172°; S2-N4-C5-C6 -73°; O1-S2-C8-C9 -70°", "delta_e_ev": 0.000}
{"conformer": "2", "shape": "O1-S2-N4-C5 175°; S2-N4-C5-C6 158°; O1-S2-C8-C9 -72°", "delta_e_ev": 0.038}
{"conformer": "3", "shape": "O1-S2-N4-C5 176°; S2-N4-C5-C6 157°; O1-S2-C8-C9 -69°", "delta_e_ev": 0.046}
{"conformer": "4", "shape": "O1-S2-N4-C5 -167°; S2-N4-C5-C6 134°; O1-S2-C8-C9 60°", "delta_e_ev": 0.115}
{"conformer": "5", "shape": "O1-S2-N4-C5 73°; S2-N4-C5-C6 153°; O1-S2-C8-C9 -70°; hydrogen bond N4-H···N15 2.17 Å", "delta_e_ev": 0.119}